Computed conformers (isolated molecules, atoms numbered as in the SMILES, hydrogens last, machine-learned potential, ±0.4 kJ/mol)

CS[C@H]1CC[C@H](C(N)=O)C[C@H]1Cc1ccccc1:

| conformer | shape | energy above the lowest (kJ/mol) |
| --- | --- | --- |
| 1 | C1-S2-C3-C4 176°; C5-C6-C7-N8 157°; C6-C7-N8-H28 169°; C10-C11-C12-C13 -49°; C11-C12-C13-C14 112°; S2 on C3 equatorial; C7 on C6 equatorial; C12 on C11 axial | 0.00 |
| 2 | C1-S2-C3-C4 73°; C5-C6-C7-N8 160°; C6-C7-N8-H28 12°; C10-C11-C12-C13 -51°; C11-C12-C13-C14 -68°; S2 on C3 equatorial; C7 on C6 equatorial; C12 on C11 axial | 0.69 |
| 3 | C1-S2-C3-C4 71°; C5-C6-C7-N8 -160°; C6-C7-N8-H28 17°; C10-C11-C12-C13 -64°; C11-C12-C13-C14 108°; S2 on C3 axial; C7 on C6 axial; C12 on C11 equatorial | 0.71 |
| 4 | C1-S2-C3-C4 -38°; C5-C6-C7-N8 160°; C6-C7-N8-H28 13°; C10-C11-C12-C13 -49°; C11-C12-C13-C14 110°; S2 on C3 equatorial; C7 on C6 equatorial; C12 on C11 axial | 6.18 |

CS[C@H]1CC[C@@H](C(N)=O)C[C@H]1Cc1ccccc1:

| conformer | shape | energy above the lowest (kJ/mol) |
| --- | --- | --- |
| 1 | C1-S2-C3-C4 87°; C5-C6-C7-N8 -112°; C6-C7-N8-H28 177°; C10-C11-C12-C13 180°; C11-C12-C13-C14 -107°; S2 on C3 axial; C7 on C6 equatorial; C12 on C11 equatorial | 0.00 |
| 2 | C1-S2-C3-C4 81°; C5-C6-C7-N8 63°; C6-C7-N8-H28 -176°; C10-C11-C12-C13 -179°; C11-C12-C13-C14 73°; S2 on C3 axial; C7 on C6 equatorial; C12 on C11 equatorial | 0.77 |
| 3 | C1-S2-C3-C4 69°; C5-C6-C7-N8 -154°; C6-C7-N8-H28 -169°; C10-C11-C12-C13 -65°; C11-C12-C13-C14 104°; S2 on C3 axial; C7 on C6 equatorial; C12 on C11 equatorial | 5.22 |
| 4 | C1-S2-C3-C4 138°; C5-C6-C7-N8 -156°; C6-C7-N8-H28 -169°; C10-C11-C12-C13 -62°; C11-C12-C13-C14 -74°; S2 on C3 axial; C7 on C6 equatorial; C12 on C11 equatorial | 5.87 |

CS[C@H]1CC[C@@H](C(N)=O)C[C@@H]1Cc1ccccc1:

| conformer | shape | energy above the lowest (kJ/mol) |
| --- | --- | --- |
| 1 | C1-S2-C3-C4 -75°; C5-C6-C7-N8 -57°; C6-C7-N8-H28 -172°; C10-C11-C12-C13 -62°; C11-C12-C13-C14 -88°; S2 on C3 equatorial; C7 on C6 axial; C12 on C11 equatorial | 0.00 |
| 2 | C1-S2-C3-C4 71°; C5-C6-C7-N8 -54°; C6-C7-N8-H28 -171°; C10-C11-C12-C13 -64°; C11-C12-C13-C14 -88°; S2 on C3 equatorial; C7 on C6 axial; C12 on C11 equatorial | 1.24 |
| 3 | C1-S2-C3-C4 -75°; C5-C6-C7-N8 -66°; C6-C7-N8-H28 -174°; C10-C11-C12-C13 56°; C11-C12-C13-C14 -126°; S2 on C3 equatorial; C7 on C6 axial; C12 on C11 equatorial | 2.47 |
| 4 | C1-S2-C3-C4 -70°; C5-C6-C7-N8 -50°; C6-C7-N8-H28 -11°; C10-C11-C12-C13 138°; C11-C12-C13-C14 -58°; S2 on C3 equatorial; C7 on C6 axial; C12 on C11 equatorial | 5.46 |
| 5 | C1-S2-C3-C4 66°; C5-C6-C7-N8 -55°; C6-C7-N8-H28 -170°; C10-C11-C12-C13 57°; C11-C12-C13-C14 -122°; S2 on C3 equatorial; C7 on C6 axial; C12 on C11 equatorial | 5.62 |

C=CCC(=O)c1cccc(N)c1:

| conformer | shape | energy above the lowest (kJ/mol) |
| --- | --- | --- |
| 1 | C1-C2-C3-C4 129°; C2-C3-C4-O5 4°; C3-C4-C6-C7 -2°; C9-C10-N11-H21 159° | 0.00 |
| 2 | C1-C2-C3-C4 -126°; C2-C3-C4-O5 -94°; C3-C4-C6-C7 -4°; C9-C10-N11-H21 29° | 1.41 |
| 3 | C1-C2-C3-C4 -129°; C2-C3-C4-O5 -4°; C3-C4-C6-C7 -176°; C9-C10-N11-H21 -155° | 2.68 |
| 4 | C1-C2-C3-C4 -8°; C2-C3-C4-O5 101°; C3-C4-C6-C7 4°; C9-C10-N11-H21 -28° | 3.32 |
| 5 | C1-C2-C3-C4 -127°; C2-C3-C4-O5 -91°; C3-C4-C6-C7 170°; C9-C10-N11-H21 26° | 3.36 |